Computed reaction enthalpies from bond strengths (isolated molecules, 298.15 K, bond dissociation enthalpies in kcal/mol, ±0.4 kcal/mol)

C#CC=C=O + F → O=C=CF + C#C: ΔH 32.3 kcal/mol
  broken: C-C in C#CC=C=O 128.6, F-H in F 136.3
  formed: C-F in O=C=CF 99.4, C-H in C#C 133.2